Bond dissociation enthalpies of CC1CN(P(C)C)CN1 (computed, gas phase, 298.15 K, ±0.02 eV)

| bond | radicals formed | bond dissociation enthalpy (eV) |
| --- | --- | --- |
| C-P | C[P]N1CNC(C)C1 + [CH3] | 2.988 |
| N-P | CC1C[N]CN1 + C[P]C | 3.002 |
| C-C | [CH3] + CP(C)N1C[CH]NC1 | 3.675 |
| C-H | CC1CN(P(C)C)[CH]N1 + [H] | 3.839 |
| C-H | CC1[CH]N(P(C)C)CN1 + [H] | 3.901 |
| N-H | CC1CN(P(C)C)C[N]1 + [H] | 4.001 |
| C-H | C[C]1CN(P(C)C)CN1 + [H] | 4.030 |
| C-H | [CH2]P(C)N1CNC(C)C1 + [H] | 4.202 |
| C-H | [CH2]C1CN(P(C)C)CN1 + [H] | 4.432 |